One bond to hydrogen stretched or pressed: computed positions (Å) and forces (eV/Å, ±0.009); atoms in the order of the SMILES, hydrogens last

molecule	bond	relaxed length (Å)	length (Å)	force on H, away from its neighbour (eV/Å)	energy above the relaxed shape (eV)
C[S@@](=O)CC(=S)C(F)F	C4–H13	1.090	1.002	3.738	0.149
C[S@@](=O)[C@H]1CC[C@H]1C1CCC1	C8–H21	1.093	1.311	-3.794	0.509
COc1ccc(-c2ccc(C)cc2)o1	C11–H24	1.090	0.959	6.401	0.367
C[S@@](=O)[C@@H](C=O)/C=C/C1CC1	C4–H15	1.091	1.310	-3.866	0.521

C[S@@](=O)CC(=S)C(F)F

15
positions, forces
C -0.260 -0.702 2.075 -0.006 0.041 -0.013
S -0.981 0.668 1.174 0.034 -0.051 0.044
O 0.050 1.730 1.117 0.000 0.015 -0.005
C -1.064 -0.113 -0.491 1.656 -2.442 1.941
C 0.281 -0.440 -1.042 0.039 -0.075 0.052
S 0.936 -1.916 -0.989 0.014 -0.003 -0.005
C 1.029 0.760 -1.600 -0.002 -0.013 0.031
F 0.222 1.382 -2.507 -0.028 0.010 0.001
F 2.149 0.397 -2.241 0.021 -0.004 -0.015
H -0.927 -1.560 2.025 -0.013 -0.021 0.003
H 0.719 -0.944 1.667 -0.001 0.003 -0.003
H -0.166 -0.355 3.100 0.005 -0.006 0.015
H -1.534 0.573 -1.050 -1.757 2.569 -2.071
H -1.680 -1.004 -0.383 0.042 -0.026 0.032
H 1.265 1.467 -0.805 -0.006 0.004 -0.006

C[S@@](=O)[C@H]1CC[C@H]1C1CCC1

27
positions, forces
C -0.021 3.379 -1.336 -0.009 0.001 0.029
S 0.493 1.662 -1.222 0.055 -0.029 -0.016
O 1.831 1.680 -0.578 -0.021 0.035 -0.006
C -0.711 1.195 0.034 -0.016 0.009 -0.006
C -2.115 0.997 -0.586 -0.016 0.002 -0.018
C -1.829 -0.518 -0.671 -0.039 -0.006 -0.001
C -0.687 -0.327 0.352 0.114 0.039 -0.231
C 0.571 -1.139 0.214 1.266 0.357 -2.907
C 0.494 -2.646 0.559 0.113 0.038 -0.154
C 1.912 -2.526 1.161 0.004 -0.024 -0.005
C 1.684 -1.003 1.275 0.067 0.014 -0.181
H 0.635 3.855 -2.061 0.002 -0.005 0.000
H -1.055 3.445 -1.669 0.001 0.002 0.001
H 0.110 3.836 -0.357 -0.001 0.008 -0.008
H -0.586 1.889 0.866 -0.002 0.001 0.006
H -2.893 1.235 0.135 -0.001 0.003 0.000
H -2.329 1.517 -1.520 0.006 -0.007 0.019
H -2.635 -1.198 -0.405 0.008 0.004 0.000
H -1.435 -0.793 -1.649 0.017 0.004 0.022
H -1.082 -0.450 1.365 0.044 -0.039 0.006
H 1.089 -0.988 -0.981 -1.513 -0.447 3.450
H 0.333 -3.353 -0.252 -0.008 -0.012 0.005
H -0.249 -2.821 1.340 -0.020 0.031 0.001
H 2.126 -3.082 2.071 -0.009 0.006 0.003
H 2.676 -2.754 0.419 -0.017 0.008 0.006
H 2.502 -0.326 1.048 0.007 0.004 0.013
H 1.257 -0.742 2.246 -0.035 0.004 -0.027

COc1ccc(-c2ccc(C)cc2)o1

26
positions, forces
C 1.061 3.820 -3.378 -0.023 0.000 -0.007
O 0.604 3.347 -2.119 0.009 0.009 -0.004
C 0.651 2.020 -2.010 -0.016 -0.024 0.003
C 1.039 1.007 -2.829 -0.001 0.011 0.023
C 0.820 -0.187 -2.063 -0.002 -0.017 -0.001
C 0.322 0.193 -0.858 0.000 0.009 0.022
C -0.097 -0.522 0.336 0.011 -0.007 -0.023
C -0.012 -1.916 0.392 -0.021 0.001 0.014
C -0.415 -2.603 1.527 0.003 -0.014 0.013
C -0.912 -1.927 2.643 0.011 0.128 0.041
C -1.322 -2.671 3.881 1.996 5.560 1.403
C -0.996 -0.538 2.579 0.007 0.027 -0.041
C -0.597 0.161 1.447 -0.014 -0.020 0.034
O 0.216 1.568 -0.822 0.011 -0.004 -0.023
H 0.440 3.423 -4.182 0.020 0.006 0.009
H 2.100 3.530 -3.540 0.000 -0.005 -0.003
H 0.979 4.899 -3.344 -0.001 0.007 0.001
H 1.424 1.091 -3.828 0.007 -0.003 -0.016
H 1.013 -1.197 -2.380 -0.004 0.007 0.001
H 0.367 -2.467 -0.458 0.008 -0.004 -0.010
H -0.344 -3.683 1.548 0.004 0.006 -0.008
H -0.481 -2.780 4.567 0.021 0.109 0.021
H -2.116 -2.145 4.409 0.056 0.085 0.021
H -1.636 -3.551 3.666 -2.095 -5.869 -1.462
H -1.388 0.010 3.428 0.011 -0.013 -0.006
H -0.675 1.237 1.418 0.002 0.010 -0.001

C[S@@](=O)[C@@H](C=O)/C=C/C1CC1

23
positions, forces
C -2.871 -0.408 -0.518 0.008 0.036 -0.051
S -1.727 -1.794 -0.524 0.141 -0.162 -0.067
O -2.300 -2.813 -1.434 -0.003 0.053 0.043
C -0.329 -0.964 -1.425 2.238 -2.449 -0.081
C -0.817 -0.623 -2.809 0.111 -0.186 -0.104
O -1.094 0.502 -3.152 0.019 0.001 0.068
C 0.161 0.194 -0.628 0.111 -0.165 0.015
C 0.971 0.061 0.426 -0.018 0.050 0.004
C 1.445 1.173 1.259 -0.020 -0.003 0.008
C 1.670 0.931 2.733 0.021 0.002 -0.015
C 2.844 1.117 1.824 -0.009 0.005 0.013
H -2.444 0.414 0.052 -0.005 0.002 0.005
H -3.095 -0.106 -1.539 -0.004 0.007 0.012
H -3.768 -0.779 -0.029 0.006 -0.012 0.001
H 0.545 -1.937 -1.497 -2.603 2.853 0.172
H -0.956 -1.476 -3.487 -0.009 0.008 0.019
H -0.201 1.170 -0.929 -0.002 -0.017 -0.023
H 1.320 -0.930 0.706 0.021 -0.016 -0.014
H 1.076 2.151 0.983 0.003 0.002 -0.005
H 1.471 -0.064 3.102 -0.007 -0.004 0.001
H 1.418 1.729 3.413 -0.001 0.005 0.000
H 3.437 0.249 1.580 0.001 -0.005 -0.002
H 3.392 2.045 1.881 0.000 -0.004 0.000